## Computed torsional profiles of Nc1ccc(-c2cc(=O)c3ccccc3o2)cc1 (gas phase, the rest relaxed at each angle, atoms numbered as in the SMILES, hydrogens last, from a machine-learned potential, ±0.4 kJ/mol)

| C4-C5-C6-C7 angle (degrees) | torsional energy (kJ/mol) |
| --- | --- |
| -150 | 0.5 |
| -120 | 8.7 |
| -90 | 16.8 |
| -60 | 9.0 |
| -30 | 0.5 |
| 0 | 0.4 |
| 30 | 0.5 |
| 60 | 9.0 |
| 90 | 16.8 |
| 120 | 8.7 |
| 150 | 0.5 |
| 180 | 0.4 |